**Computed reaction enthalpies from bond strengths (gas phase, 298.15 K, bond dissociation enthalpies in kJ/mol, ±2 kJ/mol)**

CC(=O)C1CC(C(C)=O)C(=O)O1 + ClCl → CC(=O)C1CC(Cl)OC1=O + CC(=O)Cl: ΔH -122 kJ/mol
  broken: C-C in CC(=O)C1CC(C(C)=O)C(=O)O1 338, Cl-Cl in ClCl 242
  formed: C-Cl in CC(=O)C1CC(Cl)OC1=O 350, C-Cl in CC(=O)Cl 352

CC(=O)C1CC(C=O)C(=O)O1 + [H][H] → CC(=O)C1CCC(=O)O1 + C=O: ΔH -11 kJ/mol
  broken: C-C in CC(=O)C1CC(C=O)C(=O)O1 320, H-H in [H][H] 435
  formed: C-H in CC(=O)C1CCC(=O)O1 398, C-H in C=O 368

CC(=O)C1CC(S(C)(=O)=O)C(=O)O1 + O → CO + CS(=O)(=O)C1CC(C=O)OC1=O: ΔH 98 kJ/mol
  broken: C-C in CC(=O)C1CC(S(C)(=O)=O)C(=O)O1 367, O-H in O 496
  formed: C-O in CO 384, C-H in CS(=O)(=O)C1CC(C=O)OC1=O 381